A distorted molecule, calculated positions (Å) and forces (eV/Å, ±0.009). Atoms in the order of the SMILES, hydrogens last

C=C(C)[C@H]1C(=O)N[C@@H]1N(C)C

Energy above the relaxed shape: 1.445 eV

25
positions, forces
C 0.192 -2.515 1.659 0.696 1.820 1.113
C 0.395 -1.208 1.342 -0.039 -1.169 1.614
C 0.583 -0.066 2.342 -3.351 -3.665 1.651
C 0.487 -0.782 -0.038 1.224 1.019 -2.216
C 0.090 -1.775 -1.106 3.448 -5.885 -2.489
O 0.593 -2.901 -1.482 -2.040 3.968 1.476
N -0.917 -1.052 -1.619 2.839 -0.377 2.151
C -0.737 -0.052 -0.640 -3.023 3.185 1.884
N -0.708 1.295 -1.193 1.060 -0.116 0.661
C 0.469 1.555 -2.095 -0.006 -3.069 3.236
C -0.795 2.330 -0.136 0.432 1.074 -1.852
H 0.212 -3.294 0.956 -0.199 -0.614 -1.093
H 0.200 -2.845 2.691 -0.188 0.265 0.063
H 1.495 0.333 2.187 2.939 1.666 -0.365
H -0.229 0.636 2.196 0.064 0.405 0.150
H 0.513 -0.524 3.395 0.141 0.961 -1.456
H 1.499 -0.232 -0.272 -1.868 -1.033 0.313
H -1.511 -1.220 -2.341 -2.044 -0.379 -2.170
H -1.620 -0.076 0.099 1.215 0.250 -0.738
H 0.198 2.427 -2.483 -0.462 3.663 -2.185
H 1.442 1.641 -1.554 -0.606 -0.057 -0.252
H 0.517 0.764 -2.815 0.101 -0.246 -0.477
H -0.925 3.336 -0.652 0.035 -1.219 0.643
H 0.090 2.434 0.492 0.311 -0.248 0.038
H -1.634 2.157 0.500 -0.681 -0.199 0.303